Deprotonation enthalpies of CC(=O)Oc1cc(N(C)C)nc(C(C)(C)C)c1 (calculated, isolated molecules, 298.15 K, ±0.6 kcal/mol):

{"ion_formed": "[CH2-]C(=O)Oc1cc(N(C)C)nc(C(C)(C)C)c1", "atom": "C", "deprotonation_enthalpy_kcal_per_mol": 357.4}